Calculated positions (Å), relaxed molecules. Atoms in the order of the SMILES, hydrogens last

# C=C(c1ccc(C)cc1)C1CC1

Positions:
C1 2.155 -0.819 1.408
C2 0.848 -0.634 1.178
C3 0.351 -0.202 -0.150
C4 -0.812 0.564 -0.268
C5 -1.269 0.983 -1.511
C6 -0.591 0.643 -2.681
C7 -1.103 1.083 -4.024
C8 0.560 -0.134 -2.565
C9 1.022 -0.553 -1.324
C10 -0.184 -0.834 2.232
C11 0.166 -0.900 3.688
C12 -0.543 0.310 3.153
H13 2.513 -1.178 2.361
H14 2.893 -0.608 0.648
H15 -1.356 0.847 0.622
H16 -2.166 1.585 -1.572
H17 -0.407 0.812 -4.815
H18 -1.248 2.163 -4.053
H19 -2.063 0.617 -4.246
H20 1.095 -0.426 -3.459
H21 1.902 -1.179 -1.268
H22 -1.023 -1.441 1.921
H23 1.199 -0.783 3.971
H24 -0.397 -1.586 4.301
H25 0.038 1.215 3.048
H26 -1.582 0.453 3.406

Angles: C1–C2–C3 121°, C1–C2–C10 122°, C3–C2–C10 116°, C2–C3–C4 121°, C2–C3–C9 121°, C4–C3–C9 118°, C3–C4–C5 121°, C4–C5–C6 121°, C5–C6–C7 121°, C5–C6–C8 118°, C7–C6–C8 121°, C6–C8–C9 121°, C3–C9–C8 121°, C2–C10–C11 122°, C2–C10–C12 120°, C11–C10–C12 60°, C10–C11–C12 61°, C10–C12–C11 60°

# N#C[C@H](C=O)/C=C/CN

Positions:
N1 -0.063 -2.185 2.667
C2 -0.572 -1.336 2.071
C3 -1.229 -0.297 1.279
C4 -2.449 -0.890 0.570
O5 -3.498 -0.311 0.496
C6 -0.324 0.278 0.214
C7 0.886 -0.190 -0.085
C8 1.762 0.371 -1.163
N9 1.194 1.563 -1.777
H10 -1.591 0.491 1.940
H11 -2.279 -1.868 0.090
H12 -0.748 1.097 -0.352
H13 1.298 -1.022 0.476
H14 2.762 0.526 -0.738
H15 1.877 -0.389 -1.938
H16 1.717 1.810 -2.605
H17 1.259 2.350 -1.144

Angles: N1–C2–C3 178°, C2–C3–C4 109°, C2–C3–C6 113°, C4–C3–C6 107°, C3–C4–O5 123°, C3–C6–C7 125°, C6–C7–C8 124°, C7–C8–N9 112°

# NC/C=C\c1ccccc1

Positions:
N1 -0.920 -3.039 1.709
C2 -0.374 -1.686 1.583
C3 -1.493 -0.734 1.291
C4 -1.475 0.313 0.457
C5 -0.328 0.816 -0.315
C6 0.970 0.851 0.204
C7 2.030 1.327 -0.561
C8 1.811 1.782 -1.856
C9 0.520 1.774 -2.377
C10 -0.538 1.305 -1.610
H11 -0.188 -3.687 1.968
H12 -1.277 -3.347 0.814
H13 0.084 -1.431 2.542
H14 0.405 -1.594 0.820
H15 -2.423 -0.976 1.791
H16 -2.406 0.849 0.306
H17 1.145 0.532 1.220
H18 3.024 1.351 -0.140
H19 2.635 2.150 -2.449
H20 0.338 2.138 -3.378
H21 -1.540 1.304 -2.017

Angles: N1–C2–C3 109°, C2–C3–C4 127°, C3–C4–C5 127°, C4–C5–C6 123°, C4–C5–C10 119°, C6–C5–C10 118°, C5–C6–C7 121°, C6–C7–C8 120°, C7–C8–C9 120°, C8–C9–C10 120°, C5–C10–C9 121°

# COC(=O)c1cccc(/C=C\[Si](C)(C)C)c1

Positions:
C1 -3.283 1.930 1.781
O2 -2.508 1.029 0.983
C3 -2.800 -0.270 1.174
O4 -3.642 -0.649 1.949
C5 -1.965 -1.166 0.333
C6 -2.154 -2.541 0.449
C7 -1.394 -3.405 -0.329
C8 -0.443 -2.898 -1.208
C9 -0.224 -1.521 -1.311
C10 0.809 -0.997 -2.219
C11 1.663 0.005 -1.950
Si12 2.041 0.921 -0.353
C13 0.976 2.442 -0.121
C14 3.816 1.477 -0.548
C15 1.918 -0.195 1.140
C16 -1.012 -0.661 -0.548
H17 -2.951 2.923 1.501
H18 -3.102 1.747 2.837
H19 -4.341 1.803 1.573
H20 -2.901 -2.910 1.137
H21 -1.538 -4.472 -0.248
H22 0.150 -3.574 -1.810
H23 0.869 -1.497 -3.183
H24 2.337 0.256 -2.768
H25 -0.051 2.200 0.153
H26 0.953 3.047 -1.029
H27 1.394 3.059 0.677
H28 3.926 2.141 -1.407
H29 4.481 0.624 -0.699
H30 4.159 2.016 0.335
H31 2.506 -1.102 0.993
H32 0.894 -0.490 1.360
H33 2.315 0.324 2.015
H34 -0.894 0.406 -0.655

Angles: C1–O2–C3 114°, O2–C3–O4 123°, O2–C3–C5 112°, O4–C3–C5 125°, C3–C5–C6 118°, C3–C5–C16 122°, C6–C5–C16 120°, C5–C6–C7 120°, C6–C7–C8 120°, C7–C8–C9 121°, C8–C9–C10 120°, C8–C9–C16 119°, C10–C9–C16 121°, C9–C10–C11 126°, C10–C11–Si12 131°, C11–Si12–C13 113°, C11–Si12–C14 104°, C11–Si12–C15 112°, C13–Si12–C14 108°, C13–Si12–C15 110°, C14–Si12–C15 109°, C5–C16–C9 121°

# CC/N=C\C=C\CC(=O)O

Positions:
C1 1.239 0.271 3.038
C2 -0.278 0.291 2.923
N3 -0.703 1.449 2.150
C4 -0.826 1.342 0.883
C5 -0.602 0.170 0.035
C6 -0.761 0.244 -1.291
C7 -0.550 -0.907 -2.217
C8 0.373 -0.568 -3.359
O9 0.790 0.526 -3.630
O10 0.677 -1.666 -4.080
H11 1.565 -0.530 3.699
H12 1.696 0.122 2.060
H13 1.596 1.219 3.435
H14 -0.641 -0.653 2.507
H15 -0.716 0.393 3.916
H16 -1.125 2.242 0.349
H17 -0.283 -0.762 0.485
H18 -1.057 1.184 -1.742
H19 -1.495 -1.222 -2.669
H20 -0.153 -1.777 -1.696
H21 1.255 -1.370 -4.795

Angles: C1–C2–N3 110°, C2–N3–C4 119°, N3–C4–C5 129°, C4–C5–C6 121°, C5–C6–C7 124°, C6–C7–C8 113°, C7–C8–O9 126°, C7–C8–O10 111°, O9–C8–O10 123°

# CC(C)(C)/C=C\C=N

Positions:
C1 1.912 0.365 1.220
C2 0.732 -0.022 0.326
C3 1.184 0.090 -1.135
C4 0.339 -1.467 0.650
C5 -0.408 0.935 0.621
C6 -1.642 0.992 0.094
C7 -2.216 0.126 -0.932
N8 -3.417 0.329 -1.325
H9 2.759 -0.299 1.043
H10 2.233 1.387 1.018
H11 1.640 0.294 2.274
H12 1.471 1.114 -1.370
H13 2.048 -0.555 -1.304
H14 0.401 -0.207 -1.830
H15 0.021 -1.554 1.690
H16 -0.476 -1.821 0.022
H17 1.194 -2.127 0.499
H18 -0.187 1.685 1.374
H19 -2.322 1.758 0.443
H20 -1.599 -0.673 -1.338
H21 -3.671 -0.350 -2.040

Angles: C1–C2–C3 108°, C1–C2–C4 108°, C1–C2–C5 108°, C3–C2–C4 110°, C3–C2–C5 111°, C4–C2–C5 111°, C2–C5–C6 130°, C5–C6–C7 128°, C6–C7–N8 119°